# Computed geometry (gas phase, Å, at the energy minimum)

## NC(=O)[C@H](CO)[C@H]1CSCS1, C6H11NO2S2

22
C6H11NO2S2
N -0.05 -2.84 0.42
C -0.48 -1.86 -0.41
O -0.66 -2.06 -1.61
C -0.77 -0.51 0.22
C -2.10 0.01 -0.33
O -2.03 0.37 -1.68
C 0.38 0.46 -0.09
C 0.11 1.86 0.44
S 1.64 2.82 0.37
C 2.81 1.42 0.45
S 1.90 -0.11 0.74
H 0.27 -3.69 0.01
H 0.26 -2.61 1.35
H -0.85 -0.62 1.30
H -2.40 0.90 0.22
H -2.87 -0.76 -0.16
H -1.68 -0.41 -2.14
H 0.55 0.50 -1.16
H -0.26 1.82 1.46
H -0.61 2.37 -0.20
H 3.50 1.56 1.28
H 3.36 1.37 -0.48

Rotational constants (GHz): 1.329, 0.598, 0.458

## NC(=O)[C@H](CO)CCOc1nnsn1, C6H10N4O3S

24
C6H10N4O3S
N -0.07 -0.08 2.10
C -0.43 0.99 1.36
O -1.42 1.66 1.63
C 0.47 1.32 0.18
C 0.70 2.83 0.13
O -0.47 3.56 -0.15
C -0.16 0.82 -1.12
C -0.57 -0.62 -1.10
O 0.59 -1.39 -0.69
C 0.42 -2.70 -0.58
N -0.73 -3.32 -0.99
N -0.66 -4.60 -0.79
S 0.80 -4.96 -0.11
N 1.37 -3.45 -0.06
H -0.66 -0.36 2.86
H 0.69 -0.67 1.82
H 1.43 0.83 0.32
H 1.16 3.16 1.07
H 1.41 3.05 -0.67
H -1.12 3.26 0.50
H -1.04 1.42 -1.35
H 0.56 0.98 -1.93
H -0.90 -0.97 -2.07
H -1.37 -0.81 -0.38

Rotational constants (GHz): 1.674, 0.268, 0.257

## NC(=O)[C@H](CO)c1nnco1, C5H7N3O3

18
C5H7N3O3
N -1.27 1.41 -1.25
C -0.45 0.40 -1.60
O 0.11 0.32 -2.67
C -0.23 -0.67 -0.52
C -1.46 -0.98 0.35
O -1.88 0.11 1.15
C 0.91 -0.29 0.35
N 0.88 0.06 1.59
N 2.20 0.34 1.97
C 2.90 0.14 0.91
O 2.17 -0.26 -0.16
H -1.45 2.13 -1.93
H -1.73 1.41 -0.35
H 0.04 -1.57 -1.07
H -2.30 -1.22 -0.31
H -1.25 -1.85 0.97
H -1.16 0.28 1.78
H 3.96 0.24 0.78

Rotational constants (GHz): 1.684, 0.977, 0.726